Computed electron affinities of radicals (gas phase, 298.15 K, from a machine-learned potential, ±0.5 kcal/mol)

radical: anion; electron affinity (kcal/mol)
[O]C(=CC(=O)CF)OC(F)(F)F: O=C(C=C([O-])OC(F)(F)F)CF; 88.0